# Enthalpies of homolysis, calculated (isolated molecules, 298.15 K, ±2 kJ/mol)

## C=NCS(C)(=O)=O

| bond | radicals formed | enthalpy of homolysis (kJ/mol) |
| --- | --- | --- |
| C-N | C=[N] + [CH2]S(C)(=O)=O | 315 |
| C-S | [CH2]N=C + C[S](=O)=O | 246 |
| C-S | C=NC[S](=O)=O + methyl radical ([CH3]) | 306 |
| C-H | [CH]=NCS(C)(=O)=O + hydrogen atom ([H]) | 416 |
| C-H | C=N[CH]S(C)(=O)=O + hydrogen atom ([H]) | 384 |
| C-H | [CH2]S(=O)(=O)CN=C + hydrogen atom ([H]) | 438 |

## C=Cc1ncn(CO)n1

| bond | radicals formed | enthalpy of homolysis (kJ/mol) |
| --- | --- | --- |
| C-C | vinyl radical ([CH]=C) + OCn1cn[c]n1 | 521 |
| C-N | C=CC1=N[N]C=N1 + [CH2]O | 371 |
| C-O | [CH2]n1cnc(C=C)n1 + hydroxyl radical ([OH]) | 382 |
| C-H | [CH]=Cc1ncn(CO)n1 + hydrogen atom ([H]) | 472 |
| C-H | C=[C]c1ncn(CO)n1 + hydrogen atom ([H]) | 459 |
| C-H | C=Cc1n[c]n(CO)n1 + hydrogen atom ([H]) | 495 |
| C-H | C=Cc1ncn([CH]O)n1 + hydrogen atom ([H]) | 387 |
| O-H | C=Cc1ncn(C[O])n1 + hydrogen atom ([H]) | 450 |

## CSc1nc(C#N)cs1

| bond | radicals formed | enthalpy of homolysis (kJ/mol) |
| --- | --- | --- |
| C-S | methyl radical ([CH3]) + N#Cc1csc([S])n1 | 296 |
| C-S | C[S] + N#Cc1cs[c]n1 | 371 |
| C-C | CSc1n[c]cs1 + [C]#N | 557 |
| C-H | [CH2]Sc1nc(C#N)cs1 + hydrogen atom ([H]) | 402 |
| C-H | CSc1nc(C#N)[c]s1 + hydrogen atom ([H]) | 501 |

## CC(C)(Cl)CC(N)=O

| bond | radicals formed | enthalpy of homolysis (kJ/mol) |
| --- | --- | --- |
| C-C | methyl radical ([CH3]) + C[C](Cl)CC(N)=O | 365 |
| C-Cl | C[C](C)CC(N)=O + chlorine atom ([Cl]) | 355 |
| C-C | C[C](C)Cl + [CH2]C(N)=O | 350 |
| C-C | [CH2]C(C)(C)Cl + N[C]=O | 363 |
| C-N | CC(C)(Cl)C[C]=O + amino radical ([NH2]) | 415 |
| C-H | [CH2]C(C)(Cl)CC(N)=O + hydrogen atom ([H]) | 430 |
| C-H | CC(C)(Cl)[CH]C(N)=O + hydrogen atom ([H]) | 405 |
| N-H | CC(C)(Cl)CC([NH])=O + hydrogen atom ([H]) | 474 |

## C=CN(C)CBr

| bond | radicals formed | enthalpy of homolysis (kJ/mol) |
| --- | --- | --- |
| C-N | vinyl radical ([CH]=C) + C[N]CBr | 420 |
| C-N | C=C[N]CBr + methyl radical ([CH3]) | 313 |
| C-N | C=C[N]C + [CH2]Br | 312 |
| C-Br | [CH2]N(C)C=C + bromine atom ([Br]) | 276 |
| C-H | [CH]=CN(C)CBr + hydrogen atom ([H]) | 472 |
| C-H | C=[C]N(C)CBr + hydrogen atom ([H]) | 456 |
| C-H | [CH2]N(C=C)CBr + hydrogen atom ([H]) | 396 |
| C-H | C=CN(C)[CH]Br + hydrogen atom ([H]) | 402 |

## CC(C)(C)c1nccs1

| bond | radicals formed | enthalpy of homolysis (kJ/mol) |
| --- | --- | --- |
| C-C | methyl radical ([CH3]) + C[C](C)c1nccs1 | 306 |
| C-C | tert-butyl radical (C[C](C)C) + [c]1nccs1 | 424 |
| C-H | [CH2]C(C)(C)c1nccs1 + hydrogen atom ([H]) | 432 |
| C-H | CC(C)(C)c1n[c]cs1 + hydrogen atom ([H]) | 476 |
| C-H | CC(C)(C)c1nc[c]s1 + hydrogen atom ([H]) | 495 |